Computed geometry and vibrations (gas phase, Å, at the energy minimum):

C#CCCC(=O)OC(=O)CCC#N, C9H9NO3

22
C9H9NO3
H 1.8060 1.9628 -2.5104
C 2.7917 0.8081 -1.0769
O 0.1278 0.1287 -2.8987
O -0.9622 -0.5927 -1.1150
C 0.1333 -1.2971 1.8548
C -0.1466 0.3265 -1.7562
H -1.6085 -0.4449 2.6534
O -2.0890 0.9019 0.1512
H -0.2564 2.3063 -1.0326
C 1.3028 -1.2477 1.5658
C 1.8117 1.8364 -1.4299
C -2.1039 -1.4148 0.7913
H 2.3311 -1.2051 1.2929
H -1.8715 -2.3334 0.2607
N 3.5302 -0.0178 -0.7476
H 0.4412 1.1893 0.1232
C -1.7498 -0.2281 -0.0596
C -1.3072 -1.3375 2.1051
H -1.5544 -2.2006 2.7218
H 2.1244 2.7740 -0.9744
H -3.1685 -1.3721 1.0106
C 0.4177 1.4579 -0.9297

Frequencies (harmonic, cm-1): 36, 57, 63, 84, 86, 119, 146, 190, 212, 251, 281, 330, 357, 366, 426, 512, 528, 573, 608, 686, 694, 700, 722, 780, 848, 852, 897, 957, 1005, 1014, 1032, 1045, 1063, 1126, 1164, 1228, 1237, 1256, 1264, 1358, 1364, 1381, 1410, 1463, 1474, 1485, 1491, 1817, 1846, 2174, 2300, 3061, 3083, 3088, 3090, 3108, 3134, 3146, 3155, 3431
Zero-point energy: 103.9 kcal/mol
Entropy at 298.15 K (vibrations below 60 cm^-1 counted as 60): 486.3 J/(mol K)
Rotational constants (GHz): 1.121, 0.630, 0.478

C=C[C@@H](CO)[P@@](C)CC(C)(C)[C@@H]1CC[C@H]1C, C14H27OP

43
C14H27OP
H -1.3729 -1.7260 -0.8689
H -0.3959 -2.4949 1.9748
C 2.8269 1.2022 -1.0774
H -3.1073 -1.5148 1.6226
C -3.8481 -1.1441 -0.3781
H 0.7055 2.9667 0.2843
H 1.3357 0.9194 -3.3882
C 2.1475 2.2157 -1.9349
C 0.2268 -1.9320 1.2788
C -0.5099 -0.6868 0.7867
H -2.7289 -3.7679 -0.4124
H -1.3477 1.1139 1.6952
H 2.2347 3.2508 -1.6196
C -2.9352 -3.4003 0.5942
H -0.1961 0.9168 -0.6439
C 4.2676 1.6104 -0.7629
H 0.9673 2.7177 -3.6080
C 1.4457 1.9365 -3.0347
H 1.1494 -1.6613 1.7925
H 4.2712 2.5487 -0.1937
H -4.8203 -0.8136 -0.0185
H 2.8611 0.2418 -1.5994
H 4.8057 1.7909 -1.6927
H -1.5999 -0.3596 2.6378
H 2.2591 3.1661 1.1237
C 0.3834 0.1154 -0.1758
C -2.7418 -0.0848 -0.5625
H -2.1876 -3.8232 1.2650
H -3.9106 -3.7848 0.8961
H -3.9844 -1.7332 -1.2858
O 4.9832 0.6012 -0.0821
C -1.7323 -1.1253 -0.0248
H 0.8859 2.4757 1.9780
H -2.5778 0.3145 -1.5613
C 1.3848 2.5237 1.0125
H -2.8725 0.7430 0.1340
C -0.8968 0.1668 1.9928
P 1.9324 0.8365 0.5251
H 0.4809 -2.5888 0.4446
C -2.9243 -1.8877 0.6124
H 4.4446 0.3193 0.6650
H 0.7025 -0.5528 -0.9826
H -0.0119 0.3884 2.5921

Frequencies (harmonic, cm-1): 25, 33, 45, 67, 75, 90, 121, 124, 153, 171, 198, 209, 217, 223, 243, 254, 272, 280, 299, 305, 320, 338, 362, 380, 414, 415, 451, 455, 495, 554, 599, 616, 687, 724, 740, 750, 796, 806, 858, 892, 904, 916, 930, 930, 953, 955, 956, 958, 981, 989, 1010, 1028, 1034, 1063, 1076, 1095, 1105, 1135, 1148, 1161, 1164, 1192, 1206, 1227, 1251, 1258, 1262, 1263, 1268, 1284, 1288, 1291, 1312, 1323, 1327, 1362, 1376, 1396, 1403, 1414, 1420, 1434, 1447, 1461, 1471, 1479, 1485, 1491, 1498, 1502, 1505, 1509, 1516, 1518, 1522, 1681, 2985, 3002, 3008, 3024, 3027, 3029, 3032, 3043, 3048, 3054, 3062, 3063, 3090, 3098, 3099, 3100, 3106, 3109, 3111, 3115, 3116, 3124, 3134, 3138, 3145, 3234, 3767
Zero-point energy: 241.7 kcal/mol
Entropy at 298.15 K (vibrations below 60 cm^-1 counted as 60): 603.9 J/(mol K)
Rotational constants (GHz): 0.846, 0.228, 0.211

C=C[C@@H](CO)[P@@](C)CC(C)(C)[C@H]1CC[C@H]1C, C14H27OP

43
C14H27OP
H -2.3557 -0.6151 -0.2860
C -0.9269 1.7911 3.0935
H 1.2057 -1.6285 -4.8771
C 1.4423 -2.5894 -0.6275
H 0.2438 -0.0703 -3.1700
H -0.4869 1.3775 4.0014
H 2.3765 0.5126 -2.1098
C 0.8877 -0.9054 -2.8747
H 0.5103 3.0738 0.6292
H -1.2537 2.9125 0.6893
H 1.1214 -3.0088 0.3243
O -0.6066 -2.2487 -4.2591
H 1.6256 -3.4182 -1.3115
C -2.1498 0.2042 0.4036
H -1.0924 4.0346 2.9069
C 0.2504 -0.0233 -0.2413
C 3.3931 -0.9837 -3.1395
H 3.3733 -1.8971 -3.7179
C -0.7277 0.0730 0.9483
H 0.5595 3.4149 3.1072
C 0.7473 -1.9775 -3.9526
H -2.8161 0.7345 3.3438
P 0.0982 -1.5347 -1.2984
H 4.3625 -0.5494 -2.9422
C -0.6348 -1.1739 1.8269
C 2.2806 -0.4014 -2.6859
H -1.0588 -2.4316 -3.4286
C -0.4244 3.2017 2.6929
H -2.2832 1.1388 -0.1422
H 1.2804 0.0480 0.1218
H -0.9591 -2.0631 1.2828
H -2.8906 0.1626 1.1975
H 0.3884 -1.3348 2.1727
C -0.2654 1.2781 1.7749
H 0.7805 1.0827 2.0374
C -0.3265 2.7204 1.2288
H -2.7507 2.3353 4.0735
H -2.9254 2.1743 2.3298
H 2.3719 -2.0389 -0.4872
C -2.4406 1.7482 3.2081
H 0.0823 0.8389 -0.8947
H -1.2745 -1.0701 2.7040
H 1.2681 -2.8938 -3.6523

Frequencies (harmonic, cm-1): 30, 34, 47, 79, 86, 100, 132, 142, 151, 167, 189, 214, 221, 230, 239, 261, 287, 294, 312, 320, 332, 345, 358, 374, 393, 412, 442, 466, 549, 582, 606, 633, 691, 728, 740, 751, 797, 806, 858, 887, 899, 919, 924, 926, 950, 957, 969, 981, 982, 987, 1007, 1008, 1027, 1030, 1066, 1087, 1091, 1111, 1152, 1159, 1169, 1182, 1195, 1220, 1249, 1258, 1262, 1266, 1278, 1283, 1298, 1307, 1316, 1325, 1335, 1378, 1384, 1390, 1402, 1418, 1422, 1433, 1451, 1460, 1469, 1470, 1485, 1491, 1498, 1504, 1508, 1510, 1520, 1523, 1526, 1678, 2998, 3002, 3006, 3018, 3027, 3032, 3035, 3039, 3055, 3059, 3061, 3066, 3092, 3092, 3101, 3102, 3104, 3109, 3115, 3122, 3125, 3133, 3143, 3144, 3154, 3238, 3768
Zero-point energy: 242.1 kcal/mol
Entropy at 298.15 K (vibrations below 60 cm^-1 counted as 60): 596.7 J/(mol K)
Rotational constants (GHz): 0.905, 0.219, 0.206